Computed reaction thermochemistry (gas phase, 298.15 K, ±3 kJ/mol)

reaction,heat of reaction (kJ/mol),ΔG (kJ/mol)
N#Cc1c(Cl)cncc1CN + Cl ⇌ N#Cc1ccncc1CN + ClCl,112.0,109.9
N#Cc1cc[nH]c(=O)c1Cl + Cl ⇌ N#Cc1cc[nH]c(=O)c1 + ClCl,107.7,105.5
CS(=O)(=O)c1cc2nc([N+](=O)[O-])ccc2cc1Cl + Cl ⇌ CS(=O)(=O)c1ccc2ccc([N+](=O)[O-])nc2c1 + ClCl,103.5,100.2